Bond dissociation enthalpy by substituent, computed (gas phase, 298.15 K, ±0.6 kcal/mol)

substituent: molecule; product; bond dissociation enthalpy (kcal/mol)
dimethylamino: CN(C)c1ccc(O[N+](=O)[O-])cc1; CN(C)c1[c]cc(O[N+](=O)[O-])cc1 + [H]; 111.7
tert-butyl: CC(C)(C)c1ccc(O[N+](=O)[O-])cc1; CC(C)(C)c1[c]cc(O[N+](=O)[O-])cc1 + [H]; 111.8
benzyl: O=[N+]([O-])Oc1ccc(Cc2ccccc2)cc1; O=[N+]([O-])Oc1c[c]c(Cc2ccccc2)cc1 + [H]; 113.1
hydroxymethyl: O=[N+]([O-])Oc1ccc(CO)cc1; O=[N+]([O-])Oc1c[c]c(CO)cc1 + [H]; 113.1
H: O=[N+]([O-])Oc1ccccc1; O=[N+]([O-])Oc1c[c]ccc1 + [H]; 113.3
methoxycarbonyl: COC(=O)c1ccc(O[N+](=O)[O-])cc1; COC(=O)c1[c]cc(O[N+](=O)[O-])cc1 + [H]; 114.2
chloro: O=[N+]([O-])Oc1ccc(Cl)cc1; O=[N+]([O-])Oc1c[c]c(Cl)cc1 + [H]; 115.0

ethyl: CCCC(C)CCN; CCCC(C)[CH]CN + [H]; 98.7
methylthio: CSCC(C)CCN; CSCC(C)[CH]CN + [H]; 99.1
methoxycarbonyl: COC(=O)CC(C)CCN; COC(=O)CC(C)[CH]CN + [H]; 99.1
vinyl: C=CCC(C)CCN; C=CCC(C)[CH]CN + [H]; 99.1
fluoro: CC(CF)CCN; CC([CH]CN)CF + [H]; 99.1
methyl: CCC(C)CCN; CCC(C)[CH]CN + [H]; 99.3
chloro: CC(CCl)CCN; CC([CH]CN)CCl + [H]; 99.4
hydroxymethyl: CC(CCN)CCO; CC([CH]CN)CCO + [H]; 100.8

cyclopropyl: CS(=O)(=O)c1cccc(C(=O)NCC2CC2)c1; CS(=O)(=O)c1[c]ccc(C(=O)NCC2CC2)c1 + [H]; 114.5
hydroxymethyl: CS(=O)(=O)c1cccc(C(=O)NCCO)c1; CS(=O)(=O)c1[c]ccc(C(=O)NCCO)c1 + [H]; 114.5
formyl: CS(=O)(=O)c1cccc(C(=O)NCC=O)c1; CS(=O)(=O)c1[c]ccc(C(=O)NCC=O)c1 + [H]; 114.6
acetamido: CC(=O)NCNC(=O)c1cccc(S(C)(=O)=O)c1; CC(=O)NCNC(=O)c1cc[c]c(S(C)(=O)=O)c1 + [H]; 114.6
methoxy: COCNC(=O)c1cccc(S(C)(=O)=O)c1; COCNC(=O)c1cc[c]c(S(C)(=O)=O)c1 + [H]; 114.6
fluoro: CS(=O)(=O)c1cccc(C(=O)NCF)c1; CS(=O)(=O)c1[c]ccc(C(=O)NCF)c1 + [H]; 114.7
methylsulfonyl: CS(=O)(=O)CNC(=O)c1cccc(S(C)(=O)=O)c1; CS(=O)(=O)CNC(=O)c1cc[c]c(S(C)(=O)=O)c1 + [H]; 114.7
bromo: CS(=O)(=O)c1cccc(C(=O)NCBr)c1; CS(=O)(=O)c1[c]ccc(C(=O)NCBr)c1 + [H]; 114.7